Bonds broken and formed, computed (gas phase, 298.15 K, bond dissociation enthalpies in kcal/mol, machine-learned potential, ±0.5 kcal/mol):

CSCC=CC(=O)C[N+](=O)[O-] + hydrogen fluoride, F → CSCC=CC(=O)CF + O=[NH+][O-]
Broken: C-N in CSCC=CC(=O)C[N+](=O)[O-] 51.9, F-H in hydrogen fluoride, F 136.3
Formed: C-F in CSCC=CC(=O)CF 104.2, N-H in O=[NH+][O-] 70.4
ΔH = 188.2 - 174.6 = 13.6 kcal/mol

CC#C[Si](C)(C)C + methane, C → CCC#C[Si](C)(C)C + hydrogen, [H][H]
Broken: C-H in CC#C[Si](C)(C)C 90.3, C-H in methane, C 104.7
Formed: C-C in CCC#C[Si](C)(C)C 77.8, H-H in hydrogen, [H][H] 104.1
ΔH = 195.0 - 181.9 = 13.1 kcal/mol

O=CCC(CC1CO1)c1ccc([N+](=O)[O-])cc1 + chloromethane, CCl → CC(CC=O)CC1CO1 + O=[N+]([O-])c1ccc(Cl)cc1
Broken: C-C in O=CCC(CC1CO1)c1ccc([N+](=O)[O-])cc1 102.5, C-Cl in chloromethane, CCl 83.6
Formed: C-C in CC(CC=O)CC1CO1 88.8, C-Cl in O=[N+]([O-])c1ccc(Cl)cc1 96.7
ΔH = 186.1 - 185.5 = 0.6 kcal/mol

NC(=O)c1ccc(N)s1 + hydrogen sulfide, S → NS + Nc1ccc(C=O)s1
Broken: N-C in NC(=O)c1ccc(N)s1 95.5, S-H in hydrogen sulfide, S 90.9
Formed: N-S in NS 66.6, C-H in Nc1ccc(C=O)s1 89.9
ΔH = 186.4 - 156.5 = 29.9 kcal/mol